Tautomeric equilibria, computed (isolated molecules, 298.15 K, machine-learned potential, ±0.5 kcal/mol)

| tautomer A | tautomer B | ΔH (A to B) (kcal/mol) | ΔG (A to B) (kcal/mol) |
| --- | --- | --- | --- |
| CC(C)C(N)C(=O)OCCO | CC(C)C(=N)C(O)OCCO | 18.0 | 17.6 |
| CC(C)C(N)C(=O)OCCO | CC(C)C(N)=C(O)OCCO | 23.0 | 22.7 |
| CC(C)C(N)C(=O)OCCO | CC(C)=C(N)C(O)OCCO | 21.4 | 22.2 |
| C=Cc1cccc(C(=O)NCC(C)=O)c1 | C=Cc1cccc(C(O)=NCC(C)=O)c1 | 13.3 | 14.6 |
| C=Cc1cccc(C(=O)NCC(C)=O)c1 | C=Cc1cccc(C(=O)NC=C(C)O)c1 | 7.2 | 8.8 |
| C=Cc1cccc(C(=O)NCC(C)=O)c1 | C=Cc1cccc(C(O)=NC=C(C)O)c1 | 17.3 | 18.2 |
| C=Cc1cccc(C(=O)NCC(C)=O)c1 | C=Cc1cccc(C(=O)NCC(=C)O)c1 | 10.6 | 12.3 |
| O=C(NCCO)c1cccc(F)c1 | OCCN=C(O)c1cccc(F)c1 | 11.5 | 11.7 |
| COC(=O)CC(CF)N=O | COC(=O)C=C(CF)NO | -7.6 | -7.1 |
| COC(=O)CC(CF)N=O | COC(=O)CC(CF)=NO | -15.5 | -15.4 |
| COC(=O)CC(CF)N=O | COC(O)=CC(CF)N=O | 24.8 | 24.5 |
| COC(=O)CC(CF)N=O | COC(O)=CC(CF)=NO | -0.4 | 0.5 |
| C=CC(N=C=O)OC(C)=O | C=CC(N=C=O)OC(=C)O | 26.6 | 27.0 |